# Computed conformers of O=C(N[C@@H]1CSC[C@H]2CCC[C@@H]2C1)c1ccccn1 (isolated molecules, atoms numbered as in the SMILES, hydrogens last, ±0.4 kJ/mol)

conformer: shape, relative energy (kJ/mol)
1: O1-C2-N3-C4 -2°; C2-N3-C4-C5 -78°; O1-C2-C14-C15 -1°, 0.0
2: O1-C2-N3-C4 5°; C2-N3-C4-C5 -143°; O1-C2-C14-C15 1°, 2.8
3: O1-C2-N3-C4 -2°; C2-N3-C4-C5 61°; O1-C2-C14-C15 -1°, 7.8
4: O1-C2-N3-C4 6°; C2-N3-C4-C5 -150°; O1-C2-C14-C15 2°, 8.4
5: O1-C2-N3-C4 4°; C2-N3-C4-C5 -150°; O1-C2-C14-C15 2°, 10.6